**Tautomeric equilibria, computed (gas phase, 298.15 K, from a machine-learned potential, ±0.5 kcal/mol)**

tautomer A	tautomer B	ΔH (A to B) (kcal/mol)	ΔG (A to B) (kcal/mol)	B at equilibrium (%)
O=C(O)Cc1ccc(Cl)cc1	OC(O)=Cc1ccc(Cl)cc1	21.1	21.3	<1